Calculated positions (pm), molecules relaxed and distorted. Atoms in the order of the SMILES, hydrogens last

N#CCC(=O)/C=C/c1ccncc1

397 zJ higher:
atom x y z
N1 342.0 -206.3 162.2
C2 347.4 -155.4 67.2
C3 355.8 -87.3 -66.0
C4 242.4 14.3 -99.9
O5 261.4 103.8 -172.5
C6 110.6 -18.3 -27.4
C7 13.1 69.0 -51.0
C8 -120.6 38.8 2.1
C9 -234.4 135.0 -43.3
C10 -349.8 126.9 12.4
N11 -387.4 32.4 101.7
C12 -291.1 -50.5 143.1
C13 -164.3 -37.0 90.9
H14 458.2 -29.3 -74.3
H15 358.9 -157.0 -148.8
H16 104.7 -100.9 41.1
H17 26.9 147.4 -131.2
H18 -205.9 208.3 -120.8
H19 -429.4 184.7 -29.7
H20 -319.1 -123.8 223.5
H21 -89.8 -113.9 136.8

Relaxed:
atom x y z
N1 339.5 -203.2 165.1
C2 350.0 -151.1 62.4
C3 358.1 -83.7 -66.7
C4 242.0 12.1 -95.8
O5 260.6 102.7 -174.1
C6 112.1 -14.1 -30.6
C7 6.4 63.6 -58.9
C8 -127.6 50.2 -1.9
C9 -229.4 134.4 -46.6
C10 -356.8 121.7 7.4
N11 -388.8 32.7 101.4
C12 -290.7 -47.7 144.0
C13 -160.6 -43.3 96.5
H14 450.7 -27.3 -74.1
H15 358.8 -159.0 -145.7
H16 106.1 -96.1 39.5
H17 21.2 143.7 -130.5
H18 -209.6 208.7 -122.6
H19 -436.9 186.3 -26.2
H20 -318.1 -119.3 220.4
H21 -87.0 -111.4 136.7

CSc1ccc(F)s1

153 zJ higher:
atom x y z
C1 -89.0 -155.9 -176.7
S2 -173.1 -99.3 -29.5
C3 -49.9 -9.2 39.8
C4 -27.1 130.4 45.5
C5 85.5 173.7 109.1
C6 145.8 72.9 173.6
F7 264.9 68.0 232.1
S8 74.9 -91.1 133.3
H9 -69.3 -81.5 -241.4
H10 -165.8 -228.3 -234.6
H11 -1.6 -221.9 -156.0
H12 -96.8 185.1 -12.3
H13 114.4 270.6 120.9

Relaxed:
atom x y z
C1 -94.2 -162.1 -180.5
S2 -175.4 -105.7 -28.9
C3 -47.4 -11.6 42.6
C4 -31.2 124.2 39.8
C5 83.5 169.5 111.1
C6 150.3 64.7 165.7
F7 261.5 71.2 238.0
S8 78.1 -88.1 135.0
H9 -68.3 -77.5 -243.3
H10 -166.2 -225.3 -232.1
H11 -5.7 -220.4 -156.9
H12 -99.9 189.1 -12.1
H13 114.7 272.2 121.4

CN(/C=C/OC(F)(F)F)C[S@@](C)=O

44 zJ higher:
atom x y z
C1 46.1 -105.1 -191.2
N2 4.4 -127.3 -54.0
C3 70.2 -59.8 45.6
C4 173.8 23.1 28.7
O5 237.7 71.8 143.8
C6 215.3 201.9 169.0
F7 96.8 225.6 191.9
F8 251.4 280.7 67.5
F9 285.6 235.8 275.5
C10 -124.8 -181.3 -28.2
S11 -268.8 -72.3 -65.4
C12 -224.3 63.4 43.0
O13 -248.3 -24.0 -204.3
H14 -11.5 -169.6 -256.7
H15 152.2 -128.9 -200.1
H16 29.4 -1.9 -222.6
H17 36.2 -79.8 146.5
H18 217.6 53.4 -64.9
H19 -134.2 -211.7 76.1
H20 -142.5 -267.8 -92.3
H21 -301.1 139.2 29.9
H22 -223.4 29.3 146.5
H23 -127.3 103.1 13.8

Relaxed:
atom x y z
C1 46.1 -105.1 -191.2
N2 4.4 -127.3 -54.0
C3 70.2 -59.8 45.6
C4 173.8 23.1 28.7
O5 237.7 71.8 143.8
C6 215.3 201.9 169.0
F7 86.4 227.7 194.0
F8 251.4 280.7 67.5
F9 285.6 235.8 275.5
C10 -124.8 -181.3 -28.2
S11 -268.8 -72.3 -65.4
C12 -224.3 63.4 43.0
O13 -248.3 -24.0 -204.3
H14 -11.5 -169.6 -256.7
H15 152.2 -128.9 -200.1
H16 29.4 -1.9 -222.6
H17 36.2 -79.8 146.5
H18 217.6 53.4 -64.9
H19 -134.2 -211.7 76.1
H20 -142.5 -267.8 -92.3
H21 -301.1 139.2 29.9
H22 -223.4 29.3 146.5
H23 -127.3 103.1 13.8

Cc1ccc(CC(=C=O)Oc2ccccc2)cc1

109 zJ higher:
atom x y z
C1 -164.7 212.2 -280.8
C2 -77.4 102.7 -226.4
C3 61.6 113.7 -228.8
C4 142.2 11.7 -179.4
C5 85.8 -104.0 -126.5
C6 172.4 -209.7 -62.7
C7 191.3 -185.5 84.4
C8 310.0 -166.5 139.2
O9 415.4 -148.6 185.5
O10 81.2 -195.6 168.4
C11 10.6 -80.4 197.7
C12 53.3 47.4 164.5
C13 -27.0 156.1 198.0
C14 -154.7 148.1 267.8
C15 -187.8 9.0 298.6
C16 -109.3 -100.4 265.2
C17 -52.9 -116.1 -125.3
C18 -133.3 -13.9 -174.2
H19 -196.3 189.6 -382.7
H20 -111.7 307.2 -282.7
H21 -254.4 224.3 -220.4
H22 107.2 203.1 -269.2
H23 250.0 23.0 -180.9
H24 127.0 -308.2 -75.5
H25 270.5 -212.4 -110.6
H26 146.1 62.0 111.3
H27 5.6 255.6 171.0
H28 -208.9 222.9 290.3
H29 -281.0 -6.6 351.1
H30 -139.1 -201.2 290.1
H31 -98.2 -205.0 -83.4
H32 -241.0 -24.3 -170.7

Relaxed:
atom x y z
C1 -164.7 212.2 -280.8
C2 -77.4 102.7 -226.4
C3 61.6 113.7 -228.8
C4 142.2 11.7 -179.4
C5 85.8 -104.0 -126.5
C6 172.4 -209.7 -62.7
C7 191.3 -185.5 84.4
C8 310.0 -166.5 139.2
O9 415.4 -148.6 185.5
O10 81.2 -195.6 168.4
C11 10.6 -80.4 197.7
C12 53.3 47.4 164.5
C13 -27.0 156.1 198.0
C14 -147.3 137.9 264.8
C15 -187.8 9.0 298.6
C16 -109.3 -100.4 265.2
C17 -52.9 -116.1 -125.3
C18 -133.3 -13.9 -174.2
H19 -196.3 189.6 -382.7
H20 -111.7 307.2 -282.7
H21 -254.4 224.3 -220.4
H22 107.2 203.1 -269.2
H23 250.0 23.0 -180.9
H24 127.0 -308.2 -75.5
H25 270.5 -212.4 -110.6
H26 146.1 62.0 111.3
H27 5.6 255.6 171.0
H28 -208.9 222.9 290.3
H29 -281.0 -6.6 351.1
H30 -139.1 -201.2 290.1
H31 -98.2 -205.0 -83.4
H32 -241.0 -24.3 -170.7

O=C(COO)CC1CC1

397 zJ higher:
atom x y z
O1 189.5 97.2 -99.7
C2 101.2 21.4 -79.2
C3 146.0 -117.0 -0.2
O4 278.7 -122.1 30.1
O5 365.3 -100.7 -82.2
C6 -36.6 24.8 -97.7
C7 -109.2 93.3 25.0
C8 -158.4 7.3 131.5
C9 -258.0 79.3 47.8
H10 89.7 -118.1 79.1
H11 135.1 -188.2 -70.9
H12 373.0 -15.7 -107.7
H13 -93.0 -73.9 -111.8
H14 -46.3 91.7 -179.3
H15 -62.4 185.8 51.3
H16 -163.1 -96.6 140.3
H17 -154.2 46.8 242.3
H18 -313.4 160.6 82.3
H19 -306.7 7.2 -32.9

Relaxed:
atom x y z
O1 186.6 101.5 -90.3
C2 106.7 13.3 -67.0
C3 150.2 -118.1 -5.3
O4 283.6 -118.0 37.3
O5 364.9 -108.7 -82.2
C6 -40.8 29.5 -94.2
C7 -107.0 97.0 23.7
C8 -156.0 14.7 139.6
C9 -254.2 79.3 45.6
H10 90.8 -136.9 84.4
H11 131.5 -198.8 -77.0
H12 358.3 -13.3 -98.1
H13 -87.4 -67.8 -111.3
H14 -52.2 90.3 -184.0
H15 -66.0 194.2 48.0
H16 -145.1 -92.6 133.4
H17 -146.0 55.7 238.9
H18 -310.8 163.9 81.4
H19 -307.1 14.8 -23.0

FCCCl

131 zJ higher:
atom x y z
F1 -199.4 24.0 -52.7
C2 -50.7 56.7 14.2
C3 41.5 -58.3 -18.0
Cl4 201.5 -24.1 52.0
H5 -13.5 149.7 -28.3
H6 -63.1 67.7 121.8
H7 53.8 -69.8 -125.2
H8 5.2 -151.0 25.2

Relaxed:
atom x y z
F1 -174.5 29.5 -41.6
C2 -50.7 56.7 14.2
C3 41.5 -58.3 -18.0
Cl4 201.5 -24.1 52.0
H5 -13.5 149.7 -28.3
H6 -63.1 67.7 121.8
H7 53.8 -69.8 -125.2
H8 5.2 -151.0 25.2